Effects of one substituent (calculated, gas phase, 298.15 K, from a machine-learned potential, ±0.6 kcal/mol)

Bond dissociation enthalpy:

substituent: molecule; product; bond dissociation enthalpy (kcal/mol)
- amino: NCCNS(=O)(=O)c1cccc(N)c1; [NH]CCN + Nc1cccc([S](=O)=O)c1; 75.3
- methoxy: COc1cccc(S(=O)(=O)NCCN)c1; COc1cccc([S](=O)=O)c1 + [NH]CCN; 75.3
- cyclopropyl: NCCNS(=O)(=O)c1cccc(C2CC2)c1; [NH]CCN + O=[S](=O)c1cccc(C2CC2)c1; 75.7
- ethynyl: C#Cc1cccc(S(=O)(=O)NCCN)c1; C#Cc1cccc([S](=O)=O)c1 + [NH]CCN; 76.1
- tert-butyl: CC(C)(C)c1cccc(S(=O)(=O)NCCN)c1; CC(C)(C)c1cccc([S](=O)=O)c1 + [NH]CCN; 75.3
- formyl: NCCNS(=O)(=O)c1cccc(C=O)c1; [NH]CCN + O=Cc1cccc([S](=O)=O)c1; 76.4
- acetyl: CC(=O)c1cccc(S(=O)(=O)NCCN)c1; CC(=O)c1cccc([S](=O)=O)c1 + [NH]CCN; 75.5
- fluoro: NCCNS(=O)(=O)c1cccc(F)c1; [NH]CCN + O=[S](=O)c1cccc(F)c1; 76.2
- nitro: NCCNS(=O)(=O)c1cccc([N+](=O)[O-])c1; [NH]CCN + O=[N+]([O-])c1cccc([S](=O)=O)c1; 77.0
- carboxy: NCCNS(=O)(=O)c1cccc(C(=O)O)c1; [NH]CCN + O=C(O)c1cccc([S](=O)=O)c1; 75.9
- carbamoyl: NCCNS(=O)(=O)c1cccc(C(N)=O)c1; [NH]CCN + NC(=O)c1cccc([S](=O)=O)c1; 76.4
- aminomethyl: NCCNS(=O)(=O)c1cccc(CN)c1; [NH]CCN + NCc1cccc([S](=O)=O)c1; 75.1
- bromo: NCCNS(=O)(=O)c1cccc(Br)c1; [NH]CCN + O=[S](=O)c1cccc(Br)c1; 76.4
- hydroxymethyl: NCCNS(=O)(=O)c1cccc(CO)c1; [NH]CCN + O=[S](=O)c1cccc(CO)c1; 75.5
- dimethylamino: CN(C)c1cccc(S(=O)(=O)NCCN)c1; CN(C)c1cccc([S](=O)=O)c1 + [NH]CCN; 75.2
- methylthio: CSc1cccc(S(=O)(=O)NCCN)c1; CSc1cccc([S](=O)=O)c1 + [NH]CCN; 74.7
- trifluoromethyl: NCCNS(=O)(=O)c1cccc(C(F)(F)F)c1; [NH]CCN + O=[S](=O)c1cccc(C(F)(F)F)c1; 76.5
- chloro: NCCNS(=O)(=O)c1cccc(Cl)c1; [NH]CCN + O=[S](=O)c1cccc(Cl)c1; 76.3
- H: NCCNS(=O)(=O)c1ccccc1; [NH]CCN + O=[S](=O)c1ccccc1; 75.6
- isopropyl: CC(C)c1cccc(S(=O)(=O)NCCN)c1; CC(C)c1cccc([S](=O)=O)c1 + [NH]CCN; 75.5

Deprotonation enthalpy:

substituent: molecule; product; deprotonation enthalpy (kcal/mol)
- fluoromethyl: CNC(=O)CCF; C[N-]C(=O)CCF; 355.3
- methylsulfonyloxy: CNC(=O)COS(C)(=O)=O; C[N-]C(=O)COS(C)(=O)=O; 344.6
- carboxy: CNC(=O)CC(=O)O; C[N-]C(=O)CC(=O)O; 337.8
- propargyl: C#CCCC(=O)NC; C#CCCC(=O)[N-]C; 356.3
- methoxycarbonyl: CNC(=O)CC(=O)OC; C[N-]C(=O)CC(=O)OC; 357.1
- 4-nitrophenyl: CNC(=O)Cc1ccc([N+](=O)[O-])cc1; C[N-]C(=O)Cc1ccc([N+](=O)[O-])cc1; 347.5
- 4-fluorophenyl: CNC(=O)Cc1ccc(F)cc1; C[N-]C(=O)Cc1ccc(F)cc1; 354.8
- methoxymethyl: CNC(=O)CCOC; C[N-]C(=O)CCOC; 359.6
- chloromethyl: CNC(=O)CCCl; C[N-]C(=O)CCCl; 353.8
- diazomethyl: CNC(=O)CC=[N+]=[N-]; C[N-]C(=O)CC=[N+]=[N-]; 352.5
- dimethylphosphino: CNC(=O)CP(C)C; C[N-]C(=O)CP(C)C; 356.0
- nitro: CNC(=O)C[N+](=O)[O-]; C[N-]C(=O)C[N+](=O)[O-]; 346.4
- benzyl: CNC(=O)CCc1ccccc1; C[N-]C(=O)CCc1ccccc1; 357.8
- aminomethyl: CNC(=O)CCN; C[N-]C(=O)CCN; 358.1
- dimethylamino: CNC(=O)CN(C)C; C[N-]C(=O)CN(C)C; 361.6
- chloro: CNC(=O)CCl; C[N-]C(=O)CCl; 355.8
- methylthio: CNC(=O)CSC; C[N-]C(=O)CSC; 357.7
- mercapto: CNC(=O)CS; C[N-]C(=O)CS; 352.7
- ethynyl: C#CCC(=O)NC; C#CCC(=O)[N-]C; 358.6
- peroxycarboxy: CNC(=O)CC(=O)OO; C[N-]C(=O)CC(=O)OO; 338.6

Proton affinity:

substituent: molecule; product; proton affinity (kcal/mol)
- cyclopropyl: O=Cc1nc2ccc(C3CC3)cc2[nH]1; O=Cc1[nH]c2cc(C3CC3)ccc2[nH+]1; 221.8
- H: O=Cc1nc2ccccc2[nH]1; O=Cc1[nH]c2ccccc2[nH+]1; 218.5
- trifluoromethyl: O=Cc1nc2ccc(C(F)(F)F)cc2[nH]1; O=Cc1[nH]c2cc(C(F)(F)F)ccc2[nH+]1; 212.0
- acetyl: CC(=O)c1ccc2nc(C=O)[nH]c2c1; CC(=O)c1ccc2[nH+]c(C=O)[nH]c2c1; 215.8
- methoxycarbonyl: COC(=O)c1ccc2nc(C=O)[nH]c2c1; COC(=O)c1ccc2[nH+]c(C=O)[nH]c2c1; 216.7
- hydroxymethyl: O=Cc1nc2ccc(CO)cc2[nH]1; O=Cc1[nH]c2cc(CO)ccc2[nH+]1; 221.5
- amino: Nc1ccc2nc(C=O)[nH]c2c1; Nc1ccc2[nH+]c(C=O)[nH]c2c1; 223.6
- chloro: O=Cc1nc2ccc(Cl)cc2[nH]1; O=Cc1[nH]c2cc(Cl)ccc2[nH+]1; 215.0
- isopropyl: CC(C)c1ccc2nc(C=O)[nH]c2c1; CC(C)c1ccc2[nH+]c(C=O)[nH]c2c1; 221.4
- nitro: O=Cc1nc2ccc([N+](=O)[O-])cc2[nH]1; O=Cc1[nH]c2cc([N+](=O)[O-])ccc2[nH+]1; 208.6
- acetoxy: CC(=O)Oc1ccc2nc(C=O)[nH]c2c1; CC(=O)Oc1ccc2[nH+]c(C=O)[nH]c2c1; 219.3
- vinyl: C=Cc1ccc2nc(C=O)[nH]c2c1; C=Cc1ccc2[nH+]c(C=O)[nH]c2c1; 219.6
- ethyl: CCc1ccc2nc(C=O)[nH]c2c1; CCc1ccc2[nH+]c(C=O)[nH]c2c1; 221.1
- methylthio: CSc1ccc2nc(C=O)[nH]c2c1; CSc1ccc2[nH+]c(C=O)[nH]c2c1; 220.6
- methyl: Cc1ccc2nc(C=O)[nH]c2c1; Cc1ccc2[nH+]c(C=O)[nH]c2c1; 220.7
- benzyl: O=Cc1nc2ccc(Cc3ccccc3)cc2[nH]1; O=Cc1[nH]c2cc(Cc3ccccc3)ccc2[nH+]1; 222.2
- bromo: O=Cc1nc2ccc(Br)cc2[nH]1; O=Cc1[nH]c2cc(Br)ccc2[nH+]1; 215.1
- tert-butyl: CC(C)(C)c1ccc2nc(C=O)[nH]c2c1; CC(C)(C)c1ccc2[nH+]c(C=O)[nH]c2c1; 222.0
- mercapto: O=Cc1nc2ccc(S)cc2[nH]1; O=Cc1[nH]c2cc(S)ccc2[nH+]1; 218.1
- formyl: O=Cc1ccc2nc(C=O)[nH]c2c1; O=Cc1ccc2[nH+]c(C=O)[nH]c2c1; 213.4